Dissociation curves (computed, gas phase, molecules kept rigid in the shapes that they have in contact, zero with the same shapes far apart, ±0.1 kcal/mol)

CCCC and ClCl, C···Cl

| distance (Å) | energy (kcal/mol) |
| --- | --- |
| 3.35 | -0.7 |
| 3.55 | -1.6 |
| 3.75 | -1.8 |
| 3.95 | -1.7 |
| 4.15 | -1.5 |
| 4.45 | -1.1 |
| 4.75 | -0.8 |
| 5.25 | -0.5 |
| 5.75 | -0.3 |
| 6.75 | -0.1 |
| 7.75 | 0.0 |
| 9.75 | 0.0 |

NC/C(O)=N/O and C=C, H···C

| distance (Å) | energy (kcal/mol) |
| --- | --- |
| 1.98 | -1.8 |
| 2.18 | -3.9 |
| 2.38 | -4.4 |
| 2.58 | -4.1 |
| 2.78 | -3.6 |
| 3.08 | -2.7 |
| 3.38 | -2.0 |
| 3.88 | -1.1 |
| 4.38 | -0.7 |
| 5.38 | -0.2 |
| 6.38 | -0.1 |
| 8.38 | 0.0 |

CBr and ClC(Cl)Cl, Br···Cl

| distance (Å) | energy (kcal/mol) |
| --- | --- |
| 3.67 | -2.3 |
| 3.87 | -3.6 |
| 4.07 | -3.9 |
| 4.27 | -3.7 |
| 4.47 | -3.3 |
| 4.77 | -2.6 |
| 5.07 | -2.0 |
| 5.57 | -1.2 |
| 6.07 | -0.7 |
| 7.07 | -0.3 |
| 8.07 | -0.1 |
| 10.07 | 0.0 |

Cl and CS(C)(=O)=O, Cl···S

| distance (Å) | energy (kcal/mol) |
| --- | --- |
| 3.43 | -3.1 |
| 3.63 | -6.7 |
| 3.83 | -7.5 |
| 4.03 | -7.1 |
| 4.23 | -6.2 |
| 4.53 | -4.7 |
| 4.83 | -3.4 |
| 5.33 | -2.0 |
| 5.83 | -1.2 |
| 6.83 | -0.5 |
| 7.83 | -0.3 |
| 9.83 | -0.1 |